## Calculated bonds broken and formed (isolated molecules, 298.15 K, bond dissociation enthalpies in kcal/mol, ±0.4 kcal/mol)

O=C(O)CCF + O (water) → OCF + CC(=O)O (acetic acid); broken C-C in O=C(O)CCF 87.6, O-H in O (water) 118.6; formed C-O in OCF 103.1, C-H in CC(=O)O (acetic acid) 98.6; ΔH 206.2 - 201.7 = 4.5 kcal/mol